Calculated positions (Å), relaxed molecules. Atoms in the order of the SMILES, hydrogens last

C1: at (1.777, 2.470, -1.212)
C2: at (1.477, 1.483, -0.098)
O3: at (1.172, 2.156, 1.111)
C4: at (0.333, 0.549, -0.473)
O5: at (-0.847, 1.332, -0.549)
C6: at (0.136, -0.550, 0.563)
N7: at (-1.160, -1.193, 0.382)
C8: at (-1.156, -2.090, -0.762)
C9: at (-1.555, -1.912, 1.582)
H10: at (2.570, 3.147, -0.904)
H11: at (2.089, 1.950, -2.118)
H12: at (0.886, 3.053, -1.442)
H13: at (2.364, 0.880, 0.111)
H14: at (0.283, 2.506, 0.994)
H15: at (0.552, 0.113, -1.455)
H16: at (-1.556, 0.728, -0.284)
H17: at (0.153, -0.088, 1.549)
H18: at (0.965, -1.273, 0.509)
H19: at (-2.147, -2.523, -0.887)
H20: at (-0.909, -1.543, -1.670)
H21: at (-0.431, -2.907, -0.639)
H22: at (-2.544, -2.345, 1.438)
H23: at (-1.597, -1.224, 2.424)
H24: at (-0.856, -2.724, 1.828)

Bonds of each atom but hydrogen, with their lengths:
C1: C2 1.518, H10 1.087, H11 1.090, H12 1.089
C2: C1 1.518, O3 1.417, C4 1.524, H13 1.093
O3: C2 1.417, H14 0.963
C4: C2 1.524, O5 1.418, C6 1.523, H15 1.097
O5: C4 1.418, H16 0.968
C6: C4 1.523, N7 1.458, H17 1.089, H18 1.101
N7: C6 1.458, C8 1.454, C9 1.454
C8: N7 1.454, H19 1.089, H20 1.088, H21 1.099
C9: N7 1.454, H22 1.089, H23 1.088, H24 1.099

SMILES: C[C@@H](O)[C@H](O)CN(C)C

C1: at (1.162, 1.860, -0.499)
S2: at (1.407, 0.931, 1.014)
O3: at (0.166, 1.078, 1.822)
C4: at (1.374, -0.723, 0.236)
O5: at (0.340, -0.962, -0.662)
C6: at (-0.877, -1.461, -0.123)
C7: at (-1.930, -0.395, 0.065)
Cl8: at (-2.343, 0.373, -1.493)
H9: at (1.091, 2.905, -0.208)
H10: at (0.249, 1.526, -0.984)
H11: at (2.024, 1.709, -1.148)
H12: at (1.366, -1.419, 1.079)
H13: at (2.319, -0.810, -0.302)
H14: at (-1.231, -2.212, -0.828)
H15: at (-0.693, -1.938, 0.844)
H16: at (-2.841, -0.847, 0.449)
H17: at (-1.582, 0.384, 0.736)

Bonds of each atom but hydrogen, with their lengths:
C1: S2 1.792, H9 1.087, H10 1.086, H11 1.090
S2: C1 1.792, O3 1.488, C4 1.828
O3: S2 1.488
C4: S2 1.828, O5 1.390, H12 1.093, H13 1.091
O5: C4 1.390, C6 1.421
C6: O5 1.421, C7 1.510, H14 1.089, H15 1.094
C7: C6 1.510, Cl8 1.785, H16 1.087, H17 1.085
Cl8: C7 1.785

Double bond: S2=O3

SMILES: C[S@@](=O)COCCCl

N1: at (1.581, -4.831, 0.792)
C2: at (2.233, -3.942, 1.138)
C3: at (3.040, -2.802, 1.568)
C4: at (2.426, -1.473, 1.224)
C5: at (1.261, -1.301, 0.586)
C6: at (0.713, 0.002, 0.276)
C7: at (-0.457, 0.181, -0.365)
C8: at (-1.009, 1.484, -0.673)
C9: at (-2.169, 1.673, -1.318)
C10: at (-2.731, 3.022, -1.620)
O11: at (-4.011, 3.211, -1.027)
H12: at (4.027, -2.893, 1.112)
H13: at (3.190, -2.881, 2.647)
H14: at (3.002, -0.609, 1.532)
H15: at (0.686, -2.167, 0.277)
H16: at (1.287, 0.871, 0.584)
H17: at (-1.030, -0.687, -0.673)
H18: at (-0.430, 2.349, -0.362)
H19: at (-2.763, 0.819, -1.626)
H20: at (-2.895, 3.142, -2.690)
H21: at (-2.030, 3.797, -1.297)
H22: at (-3.922, 3.037, -0.087)

Bonds of each atom but hydrogen, with their lengths:
N1: C2 1.155
C2: N1 1.155, C3 1.461
C3: C2 1.461, C4 1.504, H12 1.091, H13 1.092
C4: C3 1.504, C5 1.339, H14 1.083
C5: C4 1.339, C6 1.447, H15 1.084
C6: C5 1.447, C7 1.346, H16 1.086
C7: C6 1.346, C8 1.448, H17 1.085
C8: C7 1.448, C9 1.341, H18 1.086
C9: C8 1.341, C10 1.492, H19 1.085
C10: C9 1.492, O11 1.423, H20 1.089, H21 1.094
O11: C10 1.423, H22 0.960

Double bonds: C4=C5, C6=C7, C8=C9
Triple bond: N1#C2

SMILES: N#CC/C=C/C=C/C=C/CO

O1: at (-0.175, -1.699, 1.549)
C2: at (0.950, -1.283, 1.651)
O3: at (1.681, -1.414, 2.770)
C4: at (1.726, -0.528, 0.596)
O5: at (1.216, -0.764, -0.678)
Si6: at (0.511, 0.340, -1.673)
C7: at (-1.350, 0.375, -1.544)
C8: at (-1.820, 1.211, -0.361)
O9: at (-1.082, 0.904, 0.813)
H10: at (1.115, -1.844, 3.424)
H11: at (2.765, -0.854, 0.645)
H12: at (1.687, 0.528, 0.879)
H13: at (0.901, -0.075, -3.032)
H14: at (1.061, 1.680, -1.369)
H15: at (-1.770, 0.765, -2.475)
H16: at (-1.707, -0.654, -1.449)
H17: at (-1.640, 2.268, -0.552)
H18: at (-2.891, 1.084, -0.182)
H19: at (-1.174, -0.040, 0.989)

Bonds of each atom but hydrogen, with their lengths:
O1: C2 1.204
C2: O1 1.204, O3 1.343, C4 1.512
O3: C2 1.343, H10 0.966
C4: C2 1.512, O5 1.392, H11 1.090, H12 1.094
O5: C4 1.392, Si6 1.645
Si6: O5 1.645, C7 1.866, H13 1.474, H14 1.480
C7: Si6 1.866, C8 1.523, H15 1.093, H16 1.093
C8: C7 1.523, O9 1.420, H17 1.089, H18 1.093
O9: C8 1.420, H19 0.965

Double bond: O1=C2

SMILES: O=C(O)CO[SiH2]CCO